## Reaction energies (computed, gas phase, 298.15 K, ±0.03 eV)

| reaction | type | ΔH (eV) |
| --- | --- | --- |
| OCc1ccc2ccoc2c1 = O=Cc1ccc2ccoc2c1 + hydrogen ([H][H]) | loss of hydrogen from the alcohol | 0.576 |
| Oc1cc2ccc(C3CC3)cc2o1 + chlorine (ClCl) = Oc1cc2ccc(C3(Cl)CC3)cc2o1 + hydrogen chloride (Cl) | chlorination of a saturated carbon | -1.253 |
| Oc1cc2ccc(Cl)cc2o1 + chlorine (ClCl) = Oc1cc2cc(Cl)c(Cl)cc2o1 + hydrogen chloride (Cl) | chlorination of the aromatic ring | -1.157 |
| Oc1cc2ccc(F)cc2o1 + nitric acid (O[N+](=O)[O-]) = O=[N+]([O-])c1cc2cc(O)oc2cc1F + water (O) | nitration of the aromatic ring with nitric acid | -1.020 |
| Oc1cc2ccc(S)cc2o1 + chlorine (ClCl) = Oc1cc2c(Cl)cc(S)cc2o1 + hydrogen chloride (Cl) | chlorination of the aromatic ring | -1.268 |
| Oc1ccc2cc(-c3ccccc3)oc2c1 + chlorine (ClCl) = Oc1ccc2c(Cl)c(-c3ccccc3)oc2c1 + hydrogen chloride (Cl) | chlorination of the aromatic ring | -1.141 |
| Oc1ccc2cc(C(F)(F)F)oc2c1 + nitric acid (O[N+](=O)[O-]) = O=[N+]([O-])c1cc2cc(C(F)(F)F)oc2cc1O + water (O) | nitration of the aromatic ring with nitric acid | -1.403 |
| Oc1ccc2cc(C3CC3)oc2c1 + chlorine (ClCl) = Oc1ccc2cc(C3CC3Cl)oc2c1 + hydrogen chloride (Cl) | chlorination of a saturated carbon | -1.243 |
| Oc1ccc2cc(O)oc2c1 + nitric acid (O[N+](=O)[O-]) = O=[N+]([O-])c1c(O)ccc2cc(O)oc12 + water (O) | nitration of the aromatic ring with nitric acid | -1.289 |
| Oc1ccc2cc(S)oc2c1 + chlorine (ClCl) = Oc1cc2oc(S)cc2cc1Cl + hydrogen chloride (Cl) | chlorination of the aromatic ring | -1.307 |
| Oc1ccc2ccoc2c1 + nitric acid (O[N+](=O)[O-]) = O=[N+]([O-])c1cc2ccoc2cc1O + water (O) | nitration of the aromatic ring with nitric acid | -1.466 |
| Sc1cc2ccc(-c3ccccc3)cc2o1 + chlorine (ClCl) = Sc1oc2cc(-c3ccccc3)ccc2c1Cl + hydrogen chloride (Cl) | chlorination of the aromatic ring | -1.156 |